Electron affinities of radicals (calculated, gas phase, 298.15 K, ±2 kJ/mol):

radical: anion; electron affinity (kJ/mol)
[NH]C(O)C(=O)NCC1CO1: [NH-]C(O)C(=O)NCC1CO1; 182
N[C](O)C(=O)NCC1CO1: N[C-](O)C(=O)NCC1CO1; 104
NC([O])C(=O)NCC1CO1: NC([O-])C(=O)NCC1CO1; 270
NC(O)C(=O)[N]CC1CO1: NC(O)C(=O)[N-]CC1CO1; 325
[CH2]C(=O)C1CCCC(F)N1: [CH2-]C(=O)C1CCCC(F)N1; 207
C=CCC[C](C(=O)O)c1ccc(Cl)cc1: C=CCC[C-](C(=O)O)c1ccc(Cl)cc1; 221
C=CCCC(C([O])=O)c1ccc(Cl)cc1: C=CCCC(C(=O)[O-])c1ccc(Cl)cc1; 368
CC(C)c1cc(C[O])[nH]n1: CC(C)c1cc(C[O-])[nH]n1; 247
CC(C)C1=N[N]C(CO)=C1: CC(C)c1cc(CO)[n-]n1; 297
[CH2]C(=O)NCC=Cc1cccc(C=O)c1: [CH2-]C(=O)NCC=Cc1cccc(C=O)c1; 181
CC(=O)[N]CC=Cc1cccc(C=O)c1: CC(=O)[N-]CC=Cc1cccc(C=O)c1; 303